Enthalpies of homolysis of FC(F)(F)c1ccc(CCCBr)cc1 (computed, gas phase, 298.15 K, machine-learned potential, ±0.6 kcal/mol)

| bond | radicals formed | enthalpy of homolysis (kcal/mol) |
| --- | --- | --- |
| C-F | fluorine atom ([F]) + F[C](F)c1ccc(CCCBr)cc1 | 119.5 |
| C-C | F[C](F)F + BrCCCc1cc[c]cc1 | 111.0 |
| C-C | FC(F)(F)c1cc[c]cc1 + [CH2]CCBr | 104.6 |
| C-C | [CH2]c1ccc(C(F)(F)F)cc1 + [CH2]CBr | 76.4 |
| C-C | [CH2]Cc1ccc(C(F)(F)F)cc1 + [CH2]Br | 91.2 |
| C-Br | [CH2]CCc1ccc(C(F)(F)F)cc1 + bromine atom ([Br]) | 72.2 |
| C-H | FC(F)(F)c1[c]cc(CCCBr)cc1 + hydrogen atom ([H]) | 114.1 |
| C-H | FC(F)(F)c1c[c]c(CCCBr)cc1 + hydrogen atom ([H]) | 113.8 |
| C-H | FC(F)(F)c1ccc([CH]CCBr)cc1 + hydrogen atom ([H]) | 89.6 |
| C-H | FC(F)(F)c1ccc(C[CH]CBr)cc1 + hydrogen atom ([H]) | 96.6 |
| C-H | FC(F)(F)c1ccc(CC[CH]Br)cc1 + hydrogen atom ([H]) | 99.2 |